Computed geometry and vibrations (gas phase, Å, at the energy minimum)

O=C(CCCO)C(=O)CB(O)O, C6H11BO5

23
C6H11BO5
O 0.11 2.07 -1.37
C -0.30 0.94 -1.28
C -1.77 0.60 -1.28
C -2.36 0.76 0.13
C -1.70 -0.14 1.16
O -0.31 0.15 1.31
C 0.69 -0.23 -1.16
O 0.31 -1.35 -1.47
C 2.06 0.06 -0.67
B 2.41 -0.87 0.57
O 3.15 -0.34 1.59
O 2.03 -2.17 0.62
H -2.27 1.28 -1.96
H -1.91 -0.43 -1.62
H -3.43 0.54 0.10
H -2.25 1.81 0.44
H -2.21 -0.06 2.12
H -1.74 -1.18 0.84
H -0.22 1.02 1.72
H 2.76 -0.21 -1.46
H 2.19 1.12 -0.46
H 3.32 -0.99 2.27
H 1.47 -2.39 -0.13

Harmonic vibrations (cm^-1): 31, 45, 63, 78, 104, 148, 184, 216, 248, 288, 332, 347, 371, 427, 445, 486, 507, 558, 563, 611, 702, 731, 762, 836, 854, 882, 892, 931, 983, 1036, 1040, 1076, 1101, 1103, 1124, 1147, 1204, 1234, 1284, 1322, 1367, 1372, 1381, 1388, 1422, 1457, 1463, 1483, 1489, 1515, 1732, 1764, 3033, 3042, 3043, 3072, 3087, 3108, 3135, 3152, 3758, 3824, 3851
Zero-point energy: 480 kJ/mol
Entropy at 298.15 K (vibrations below 60 cm^-1 counted as 60): 474.4 J/(mol K)
Rotational constants (GHz): 1.387, 0.664, 0.599

O=C(CCCO)C(=O)Cc1ccc([N+](=O)[O-])cc1, C12H13NO5

31
C12H13NO5
O -1.51 -0.16 -3.29
C -1.91 -0.18 -2.15
C -3.20 0.44 -1.70
C -2.98 1.87 -1.17
C -2.04 1.94 0.01
O -0.73 1.63 -0.46
C -1.08 -0.91 -1.08
O -1.62 -1.33 -0.08
C 0.38 -1.14 -1.41
C 1.25 -1.01 -0.20
C 2.11 0.08 -0.07
C 2.91 0.23 1.06
C 2.83 -0.73 2.06
N 3.66 -0.58 3.26
O 3.57 -1.44 4.12
O 4.40 0.39 3.31
C 1.99 -1.83 1.96
C 1.20 -1.96 0.83
H -3.87 0.47 -2.56
H -3.64 -0.17 -0.92
H -3.95 2.28 -0.87
H -2.59 2.50 -1.96
H -2.06 2.94 0.45
H -2.34 1.22 0.78
H -0.14 1.52 0.29
H 0.45 -2.14 -1.84
H 0.68 -0.44 -2.19
H 2.16 0.81 -0.86
H 3.58 1.06 1.18
H 1.96 -2.55 2.76
H 0.53 -2.81 0.74

Harmonic vibrations (cm^-1): 16, 34, 46, 62, 71, 75, 91, 146, 152, 192, 208, 227, 268, 311, 340, 359, 367, 394, 416, 421, 484, 490, 528, 543, 554, 639, 650, 697, 724, 751, 792, 829, 850, 853, 873, 887, 901, 918, 948, 985, 988, 998, 1036, 1044, 1100, 1105, 1121, 1134, 1173, 1182, 1200, 1215, 1233, 1271, 1293, 1311, 1329, 1344, 1361, 1379, 1387, 1389, 1448, 1456, 1470, 1479, 1486, 1525, 1536, 1585, 1649, 1655, 1763, 1767, 3023, 3048, 3051, 3070, 3073, 3104, 3133, 3138, 3186, 3208, 3233, 3235, 3822
Zero-point energy: 633 kJ/mol
Entropy at 298.15 K (vibrations below 60 cm^-1 counted as 60): 558.6 J/(mol K)
Rotational constants (GHz): 0.976, 0.197, 0.187

O=C(CCCO)C(=O)Cc1ccco1, C10H12O4

26
C10H12O4
O -2.39 -0.86 1.61
C -1.78 0.12 1.22
C -2.42 1.42 0.83
C -2.64 1.51 -0.68
C -1.37 1.35 -1.49
O -0.96 -0.01 -1.37
C -0.25 0.05 1.15
O 0.41 1.06 1.22
C 0.35 -1.34 1.04
C 1.70 -1.31 0.44
C 2.94 -1.58 0.91
C 3.85 -1.33 -0.18
C 3.09 -0.93 -1.22
O 1.77 -0.91 -0.87
H -3.38 1.48 1.35
H -1.78 2.24 1.16
H -3.09 2.48 -0.91
H -3.35 0.75 -1.00
H -0.59 2.02 -1.11
H -1.55 1.60 -2.54
H -0.03 -0.09 -1.59
H -0.33 -1.97 0.47
H 0.41 -1.76 2.05
H 3.19 -1.90 1.90
H 4.92 -1.44 -0.18
H 3.31 -0.65 -2.23

Harmonic vibrations (cm^-1): 47, 64, 71, 86, 95, 128, 161, 203, 208, 273, 294, 333, 374, 402, 473, 521, 543, 552, 606, 644, 697, 726, 740, 809, 844, 851, 878, 894, 900, 906, 940, 951, 987, 1031, 1048, 1096, 1103, 1108, 1170, 1182, 1183, 1221, 1240, 1272, 1278, 1305, 1312, 1362, 1380, 1390, 1420, 1445, 1454, 1479, 1486, 1525, 1558, 1657, 1763, 1769, 3020, 3048, 3067, 3068, 3071, 3102, 3120, 3131, 3261, 3271, 3294, 3791
Zero-point energy: 548 kJ/mol
Entropy at 298.15 K (vibrations below 60 cm^-1 counted as 60): 484.8 J/(mol K)
Rotational constants (GHz): 1.397, 0.453, 0.390

O=C(CCCl)C(=O)Cc1ccc(C(F)(F)F)cc1, C12H10ClF3O2

28
C12H10ClF3O2
O -2.70 -1.51 0.19
C -2.53 -0.57 -0.56
C -3.28 0.73 -0.45
C -2.35 1.93 -0.35
Cl -1.23 1.75 1.03
C -1.54 -0.72 -1.72
O -1.68 -0.02 -2.71
C -0.44 -1.73 -1.55
C 0.58 -1.14 -0.60
C 1.45 -0.15 -1.05
C 2.34 0.46 -0.17
C 2.36 0.08 1.16
C 3.35 0.72 2.09
F 3.01 0.57 3.37
F 3.47 2.03 1.86
F 4.57 0.19 1.95
C 1.49 -0.91 1.63
C 0.60 -1.51 0.75
H -3.88 0.86 -1.35
H -3.93 0.67 0.42
H -2.91 2.84 -0.18
H -1.74 2.04 -1.24
H -0.85 -2.65 -1.14
H 0.00 -1.92 -2.53
H 1.43 0.15 -2.09
H 3.02 1.22 -0.53
H 1.50 -1.19 2.67
H -0.10 -2.25 1.11

Harmonic vibrations (cm^-1): 8, 23, 28, 45, 53, 66, 95, 106, 158, 190, 211, 261, 297, 313, 325, 378, 399, 410, 421, 471, 506, 524, 562, 585, 599, 616, 645, 673, 691, 730, 754, 789, 835, 855, 863, 894, 948, 963, 978, 992, 1038, 1043, 1069, 1091, 1128, 1155, 1176, 1202, 1207, 1210, 1218, 1226, 1295, 1309, 1338, 1344, 1354, 1359, 1363, 1451, 1455, 1472, 1498, 1558, 1631, 1668, 1759, 1768, 3055, 3081, 3107, 3133, 3146, 3172, 3181, 3193, 3207, 3216
Zero-point energy: 527 kJ/mol
Entropy at 298.15 K (vibrations below 60 cm^-1 counted as 60): 559.8 J/(mol K)
Rotational constants (GHz): 0.695, 0.224, 0.202